Computed conformers (isolated molecules, atoms numbered as in the SMILES, hydrogens last, ±0.004 eV)

**CC(=O)Oc1ncccc1C#N**

conformer: shape | relative energy (eV)
- 1: C1-C2-O4-C5 -177°; C2-O4-C5-N6 -103° | 0.000
- 2: C1-C2-O4-C5 34°; C2-O4-C5-N6 36° | 0.181

**CC(=O)Oc1ncccc1Cc1ccccc1**

- 1: C1-C2-O4-C5 -178°; C2-O4-C5-N6 73°; C9-C10-C11-C12 -117°; C10-C11-C12-C13 -138° | 0.000
- 2: C1-C2-O4-C5 -174°; C2-O4-C5-N6 97°; C9-C10-C11-C12 0°; C10-C11-C12-C13 91° | 0.013
- 3: C1-C2-O4-C5 174°; C2-O4-C5-N6 -94°; C9-C10-C11-C12 48°; C10-C11-C12-C13 -117° | 0.015
- 4: C1-C2-O4-C5 176°; C2-O4-C5-N6 -91°; C9-C10-C11-C12 51°; C10-C11-C12-C13 -116° | 0.019

**CC(=O)Oc1ncccc1O**

- 1: C1-C2-O4-C5 172°; C2-O4-C5-N6 -130°; C9-C10-O11-H18 141°; hydrogen bond O11-H···O3 1.80 Å | 0.000
- 2: C1-C2-O4-C5 171°; C2-O4-C5-N6 -71°; C9-C10-O11-H18 -177° | 0.053
- 3: C1-C2-O4-C5 -11°; C2-O4-C5-N6 -53°; C9-C10-O11-H18 -175° | 0.112
- 4: C1-C2-O4-C5 -178°; C2-O4-C5-N6 -107°; C9-C10-O11-H18 4° | 0.137
- 5: C1-C2-O4-C5 -19°; C2-O4-C5-N6 -52°; C9-C10-O11-H18 -3° | 0.312

**CC(=O)c1cccnc1C(=O)O**

- 1: C1-C2-C4-C5 -109°; N8-C9-C10-O11 -176°; C9-C10-O12-H19 -1°; hydrogen bond O12-H···N8 1.96 Å | 0.000
- 2: C1-C2-C4-C5 -120°; N8-C9-C10-O11 -162°; C9-C10-O12-H19 -178° | 0.173
- 3: C1-C2-C4-C5 19°; N8-C9-C10-O11 -101°; C9-C10-O12-H19 -179° | 0.208
- 4: C1-C2-C4-C5 140°; N8-C9-C10-O11 -49°; C9-C10-O12-H19 -180° | 0.254

**CC(=O)c1cccnc1C(F)(F)F**

- 1: C1-C2-C4-C5 132°; N8-C9-C10-F11 -97° | 0.000
- 2: C1-C2-C4-C5 -68°; N8-C9-C10-F11 -94° | 0.032

**CC(=O)c1cccnc1C1CC1**

- 1: C1-C2-C4-C5 21°; N8-C9-C10-C11 -31° | 0.000
- 2: C1-C2-C4-C5 -2°; N8-C9-C10-C11 33° | 0.011
- 3: C1-C2-C4-C5 154°; N8-C9-C10-C11 89° | 0.123